Acidities (calculated, gas phase, 298.15 K, machine-learned potential, ±0.02 eV)

C1CNc2nnoc2C1:

ion formed: atom | deprotonation enthalpy (eV)
C1C[N-]c2nnoc2C1: N | 15.697

C1CNc2nonc2C1:

C1C[N-]c2nonc2C1: N | 15.487